Geometry and vibrations, calculated (isolated molecules, Å, at the energy minimum):

C=C[C@@H](CO)C[C@@H](F)C=C, C8H13FO

Frequencies (harmonic, cm-1): 41, 74, 98, 102, 154, 164, 237, 269, 276, 309, 357, 405, 446, 482, 532, 592, 691, 742, 817, 883, 894, 941, 952, 980, 1009, 1012, 1023, 1044, 1068, 1098, 1108, 1140, 1178, 1228, 1261, 1285, 1313, 1321, 1346, 1358, 1377, 1391, 1406, 1433, 1454, 1465, 1477, 1518, 1687, 1699, 2990, 3026, 3041, 3052, 3077, 3090, 3139, 3147, 3154, 3166, 3235, 3257, 3787
Zero-point energy: 123.4 kcal/mol
Entropy at 298.15 K (vibrations below 60 cm^-1 counted as 60): 438.0 J/(mol K)
Rotational constants (GHz): 1.976, 0.814, 0.744

23
C=C[C@@H](CO)C[C@@H](F)C=C C8H13FO
C -0.139 1.970 -1.306
C 0.238 0.691 -1.287
C -0.490 -0.388 -0.544
C -1.358 -1.174 -1.530
O -2.339 -0.369 -2.149
C 0.448 -1.356 0.175
C 1.306 -0.740 1.270
F 2.261 0.087 0.688
C 0.515 0.024 2.282
C 0.660 1.324 2.522
H 0.394 2.705 -1.892
H -0.977 2.314 -0.713
H 1.094 0.378 -1.877
H -1.161 0.078 0.182
H -0.717 -1.655 -2.278
H -1.899 -1.957 -1.000
H -1.896 0.422 -2.472
H -0.145 -2.153 0.633
H 1.118 -1.834 -0.545
H 1.861 -1.539 1.769
H -0.217 -0.560 2.827
H 0.055 1.821 3.265
H 1.387 1.910 1.980

C=C[C@@H](CO)C[C@H](F)C=C, C8H13FO

Frequencies (harmonic, cm-1): 34, 69, 79, 101, 145, 163, 262, 268, 278, 308, 320, 403, 451, 466, 521, 606, 672, 714, 825, 877, 938, 944, 953, 983, 1010, 1015, 1024, 1059, 1070, 1103, 1116, 1143, 1173, 1220, 1253, 1280, 1314, 1321, 1335, 1360, 1378, 1389, 1402, 1432, 1454, 1464, 1475, 1517, 1688, 1699, 2994, 3028, 3032, 3037, 3081, 3092, 3140, 3150, 3158, 3169, 3236, 3258, 3793
Zero-point energy: 123.3 kcal/mol
Entropy at 298.15 K (vibrations below 60 cm^-1 counted as 60): 442.1 J/(mol K)
Rotational constants (GHz): 2.603, 0.658, 0.554

23
C=C[C@@H](CO)C[C@H](F)C=C C8H13FO
C -0.136 1.585 2.407
C -0.500 0.592 1.595
C 0.466 -0.336 0.922
C 0.516 -1.655 1.696
O 0.979 -1.490 3.019
C 0.115 -0.620 -0.537
C 0.082 0.608 -1.430
F -1.051 1.355 -1.125
C 0.072 0.251 -2.881
C -0.918 0.546 -3.719
H -0.869 2.205 2.903
H 0.908 1.814 2.575
H -1.554 0.392 1.433
H 1.466 0.105 0.970
H 1.212 -2.339 1.213
H -0.477 -2.120 1.681
H 0.469 -0.777 3.413
H 0.850 -1.317 -0.946
H -0.861 -1.107 -0.612
H 0.942 1.250 -1.211
H 0.946 -0.287 -3.229
H -0.870 0.255 -4.758
H -1.788 1.089 -3.381

C=C[C@@H](F)C[C@H](C=C)N(C)C, C9H16FN

Frequencies (harmonic, cm-1): 45, 54, 66, 69, 110, 136, 237, 250, 260, 268, 292, 316, 351, 374, 388, 423, 472, 516, 605, 693, 702, 791, 870, 943, 947, 953, 965, 1015, 1023, 1026, 1040, 1071, 1111, 1115, 1128, 1129, 1172, 1193, 1227, 1268, 1284, 1308, 1313, 1323, 1335, 1367, 1386, 1403, 1442, 1463, 1467, 1472, 1489, 1498, 1507, 1512, 1526, 1687, 1697, 2965, 2968, 3042, 3048, 3070, 3079, 3090, 3107, 3114, 3125, 3135, 3145, 3147, 3160, 3230, 3240
Zero-point energy: 148.3 kcal/mol
Entropy at 298.15 K (vibrations below 60 cm^-1 counted as 60): 473.9 J/(mol K)
Rotational constants (GHz): 1.384, 0.688, 0.649

27
C=C[C@@H](F)C[C@H](C=C)N(C)C C9H16FN
C 1.736 -1.362 -2.249
C 2.298 -0.507 -1.398
C 2.104 -0.576 0.079
F 3.363 -0.519 0.692
C 1.288 0.580 0.627
C -0.150 0.594 0.112
C -0.906 1.749 0.716
C -1.552 2.666 -0.002
N -0.793 -0.714 0.304
C -2.027 -0.815 -0.453
C -1.025 -1.065 1.695
H 1.118 -2.174 -1.889
H 1.872 -1.267 -3.316
H 2.912 0.313 -1.755
H 1.654 -1.527 0.356
H 1.768 1.519 0.346
H 1.310 0.528 1.717
H -0.119 0.744 -0.970
H -0.915 1.818 1.798
H -2.084 3.482 0.466
H -1.558 2.625 -1.084
H -1.827 -0.605 -1.504
H -2.411 -1.831 -0.373
H -2.805 -0.123 -0.104
H -1.767 -0.423 2.188
H -0.096 -1.018 2.261
H -1.390 -2.090 1.739

C=C[C@@H](F)C[C@@H](C=C)NC(C)=O, C9H14FNO

Frequencies (harmonic, cm-1): 27, 49, 56, 68, 75, 88, 117, 153, 214, 244, 274, 325, 360, 375, 430, 497, 507, 534, 583, 624, 655, 690, 729, 834, 871, 943, 949, 959, 977, 1002, 1013, 1015, 1020, 1052, 1059, 1071, 1102, 1170, 1198, 1266, 1270, 1303, 1313, 1318, 1336, 1362, 1388, 1407, 1414, 1447, 1467, 1474, 1481, 1496, 1553, 1695, 1699, 1748, 3046, 3057, 3064, 3079, 3100, 3141, 3143, 3146, 3147, 3157, 3166, 3242, 3245, 3656
Zero-point energy: 136.9 kcal/mol
Entropy at 298.15 K (vibrations below 60 cm^-1 counted as 60): 497.3 J/(mol K)
Rotational constants (GHz): 1.628, 0.489, 0.441

26
C=C[C@@H](F)C[C@@H](C=C)NC(C)=O C9H14FNO
C -0.163 -2.880 -3.087
C -0.666 -2.454 -1.931
C -0.297 -1.148 -1.316
F -1.481 -0.399 -1.145
C 0.371 -1.306 0.036
C 0.794 0.007 0.707
C 1.743 0.781 -0.170
C 1.569 2.032 -0.587
N -0.358 0.774 1.125
C -0.383 1.429 2.315
C -1.654 2.189 2.608
O 0.549 1.406 3.100
H 0.531 -2.272 -3.652
H -0.426 -3.845 -3.495
H -1.366 -3.063 -1.370
H 0.330 -0.568 -1.994
H -0.295 -1.855 0.703
H 1.261 -1.919 -0.117
H 1.327 -0.244 1.626
H 2.638 0.240 -0.464
H 0.695 2.602 -0.301
H 2.304 2.518 -1.210
H -1.150 0.820 0.509
H -2.064 1.825 3.547
H -2.402 2.091 1.824
H -1.405 3.239 2.740

C=C[C@@H](F)C[C@@H](C=C)[S@@](C)=O, C8H13FOS

Frequencies (harmonic, cm-1): 30, 43, 68, 77, 98, 123, 187, 208, 235, 250, 292, 312, 346, 351, 391, 464, 514, 545, 613, 684, 706, 736, 857, 938, 944, 946, 958, 959, 972, 1012, 1021, 1034, 1074, 1104, 1116, 1144, 1184, 1208, 1254, 1288, 1316, 1320, 1332, 1336, 1365, 1405, 1453, 1462, 1469, 1470, 1477, 1687, 1699, 3045, 3046, 3070, 3075, 3100, 3142, 3148, 3151, 3165, 3165, 3166, 3237, 3244
Zero-point energy: 122.7 kcal/mol
Entropy at 298.15 K (vibrations below 60 cm^-1 counted as 60): 481.9 J/(mol K)
Rotational constants (GHz): 1.397, 0.567, 0.492

24
C=C[C@@H](F)C[C@@H](C=C)[S@@](C)=O C8H13FOS
C -4.108 0.096 0.102
C -3.042 0.459 0.810
C -1.714 0.737 0.193
F -1.311 2.031 0.558
C -0.646 -0.229 0.666
C 0.755 0.084 0.137
C 1.776 -0.806 0.761
C 2.804 -0.360 1.482
S 0.710 -0.155 -1.684
C 2.430 0.223 -2.018
O 0.523 -1.611 -1.911
H -5.050 -0.130 0.579
H -4.062 0.010 -0.975
H -3.092 0.548 1.889
H -1.796 0.734 -0.895
H -0.612 -0.207 1.757
H -0.927 -1.240 0.362
H 0.995 1.137 0.296
H 1.637 -1.869 0.599
H 2.956 0.698 1.651
H 3.512 -1.043 1.929
H 2.638 1.242 -1.695
H 3.065 -0.488 -1.498
H 2.559 0.139 -3.094

C=C[C@@H](F)C[C@@H](C=C)[S@](C)=O, C8H13FOS

Frequencies (harmonic, cm-1): 41, 51, 58, 80, 106, 132, 198, 208, 242, 268, 279, 314, 335, 360, 396, 410, 501, 536, 616, 690, 700, 761, 862, 928, 949, 952, 957, 960, 972, 1014, 1021, 1039, 1075, 1099, 1112, 1142, 1191, 1196, 1259, 1284, 1317, 1324, 1331, 1342, 1375, 1406, 1458, 1463, 1471, 1472, 1475, 1687, 1698, 3036, 3047, 3070, 3086, 3122, 3143, 3147, 3152, 3154, 3161, 3164, 3240, 3242
Zero-point energy: 122.8 kcal/mol
Entropy at 298.15 K (vibrations below 60 cm^-1 counted as 60): 481.2 J/(mol K)
Rotational constants (GHz): 1.341, 0.606, 0.486

24
C=C[C@@H](F)C[C@@H](C=C)[S@](C)=O C8H13FOS
C 1.136 3.517 -1.614
C 0.523 2.381 -1.939
C -0.137 1.502 -0.933
F -1.459 1.266 -1.348
C 0.543 0.149 -0.826
C -0.123 -0.785 0.191
C 0.165 -2.222 -0.102
C -0.774 -3.156 -0.246
S 0.557 -0.395 1.849
C -0.749 -1.175 2.799
O 0.414 1.067 2.070
H 1.639 4.118 -2.356
H 1.154 3.865 -0.590
H 0.502 2.032 -2.965
H -0.188 1.984 0.041
H 1.595 0.303 -0.573
H 0.510 -0.326 -1.808
H -1.198 -0.601 0.220
H 1.211 -2.487 -0.215
H -1.825 -2.914 -0.147
H -0.518 -4.179 -0.479
H -1.682 -0.658 2.582
H -0.808 -2.231 2.543
H -0.489 -1.055 3.848